## Isomers (calculated, isolated molecules, 298.15 K)

### C8H14N2O (±2 kJ/mol)

| isomer | enthalpy above the lowest of these (kJ/mol) |
| --- | --- |
| NC[C@@H]1C=CCC[C@H]1C(N)=O | 0.0 |
| C=C(/C=C\NC(C)=O)N(C)C | 99.5 |
| CN(C)/C=C/[C@@H]1C[C@H]1C(N)=O | 134.0 |
| CC(=O)N[C@@H]1C=C(N(C)C)C1 | 141.2 |
| CC(=O)N[C@@H]1N[C@@H]1C1CCC1 | 159.7 |
| CC(C)(C)/C(CCC#N)=N/O | 172.5 |

### C11H12NO3P (±1.1 kJ/mol)

| isomer | enthalpy above the lowest of these (kJ/mol) |
| --- | --- |
| CP(C)[C@@]1(/C=N\O)Oc2ccc(C=O)cc21 | 0.0 |
| CP(C)[C@@]1(/C=N/O)Oc2ccc(C=O)cc21 | 0.3 |

### C8H12ClNO2 (±2 kJ/mol)

| isomer | enthalpy above the lowest of these (kJ/mol) |
| --- | --- |
| CC(C)(C)[C@@H]1C(=O)NC(=O)[C@H]1Cl | 0.0 |
| CC(=O)N[C@@H]1C[C@@H](Cl)CCC1=O | 24.1 |
| CC(=O)N[C@@H]1CCC(=O)[C@H](Cl)C1 | 43.5 |
| COC(=O)[C@@]12C[C@@H](Cl)CC[C@@H]1N2 | 145.6 |
| C=C[C@@H](CCl)N/C=C\C(=O)OC | 182.2 |
| C=CO[C@@H](/C=C\NC(C)=O)CCl | 198.1 |
| C=C[C@@H](CCl)N/C=C\OC(C)=O | 206.7 |
| C=C[C@@H](NC(C)=O)OC/C=C/Cl | 221.3 |

### C9H10ClN (±0.9 kJ/mol)

| isomer | enthalpy above the lowest of these (kJ/mol) |
| --- | --- |
| N/C=C\c1cccc(CCl)c1 | 0.0 |
| N/C=C/c1cccc(CCl)c1 | 2.6 |

### C15H19NO4 (±4 kJ/mol)

| isomer | enthalpy above the lowest of these (kJ/mol) |
| --- | --- |
| COC(=O)c1ccccc1N(C(=O)OC)C1CCCC1 | 0.0 |
| CC(=O)COC(=O)c1cccc(O[C@@H]2CCCNC2)c1 | 61.8 |
| COc1ccccc1OC(=O)[C@@H]1CC[C@@H](C(C)=O)NC1 | 82.3 |
| O=C([C@@H]1CCOC1)[C@@H]1COC[C@H]1COc1ccncc1 | 186.7 |

### C11H16N2O2S2 (±1.1 kJ/mol)

| isomer | enthalpy above the lowest of these (kJ/mol) |
| --- | --- |
| C[C@@H]1CC[C@@H](S(=O)(=O)c2ccncn2)[C@H](S)C1 | 0.0 |
| C[C@@H]1CC[C@H](S(=O)(=O)c2ccncn2)[C@@H](S)C1 | 6.8 |
| C[C@@H]1CC[C@H](S(=O)(=O)c2ccncn2)[C@H](S)C1 | 8.1 |
| C[C@@H]1CC[C@@H](S(=O)(=O)c2ccncn2)[C@@H](S)C1 | 9.2 |

### C6H6N2O4 (±0.9 kJ/mol)

| isomer | enthalpy above the lowest of these (kJ/mol) |
| --- | --- |
| N#CCCC(=O)/C=C(\O)[N+](=O)[O-] | 0.0 |
| N#CCCC(=O)/C=C(/O)[N+](=O)[O-] | 34.3 |

### C8H15NSi (±0.8 kJ/mol)

| isomer | enthalpy above the lowest of these (kJ/mol) |
| --- | --- |
| C#CC/C(=N/C)[Si](C)(C)C | 0.0 |
| C#CC/C(=N\C)[Si](C)(C)C | 0.5 |